Conformers, calculated (isolated molecules, atoms numbered as in the SMILES, hydrogens last, ±0.004 eV)

NC(=O)COC(=O)/C=C/c1ccco1

conformer: shape, ΔE (eV)
1: H15-N1-C2-O3 2°; N1-C2-C4-O5 4°; C2-C4-O5-C6 -177°; C4-O5-C6-O7 0°; O5-C6-C8-C9 -179°, 0.000
2: H15-N1-C2-O3 169°; N1-C2-C4-O5 -57°; C2-C4-O5-C6 88°; C4-O5-C6-O7 -5°; O5-C6-C8-C9 180°; hydrogen bond N1-H···O7 2.06 Å, 0.003
3: H15-N1-C2-O3 -177°; N1-C2-C4-O5 9°; C2-C4-O5-C6 88°; C4-O5-C6-O7 -1°; O5-C6-C8-C9 177°, 0.020
4: H15-N1-C2-O3 -3°; N1-C2-C4-O5 60°; C2-C4-O5-C6 -88°; C4-O5-C6-O7 5°; O5-C6-C8-C9 1°; hydrogen bond N1-H···O7 2.05 Å, 0.030
5: H15-N1-C2-O3 3°; N1-C2-C4-O5 6°; C2-C4-O5-C6 89°; C4-O5-C6-O7 -2°; O5-C6-C8-C9 -4°, 0.054

NC(=O)COC(=O)/C=C\c1ccco1

1: H15-N1-C2-O3 1°; N1-C2-C4-O5 -1°; C2-C4-O5-C6 179°; C4-O5-C6-O7 0°; O5-C6-C8-C9 177°, 0.000
2: H15-N1-C2-O3 -168°; N1-C2-C4-O5 -83°; C2-C4-O5-C6 80°; C4-O5-C6-O7 9°; O5-C6-C8-C9 50°; hydrogen bond N1-H···O7 2.09 Å, 0.098
3: H15-N1-C2-O3 -1°; N1-C2-C4-O5 4°; C2-C4-O5-C6 -171°; C4-O5-C6-O7 -1°; O5-C6-C8-C9 17°, 0.101
4: H15-N1-C2-O3 177°; N1-C2-C4-O5 11°; C2-C4-O5-C6 -163°; C4-O5-C6-O7 -6°; O5-C6-C8-C9 -51°, 0.109
5: H15-N1-C2-O3 5°; N1-C2-C4-O5 -6°; C2-C4-O5-C6 95°; C4-O5-C6-O7 -3°; O5-C6-C8-C9 114°, 0.145

NC(=O)COC(=O)/C=C/c1cccs1

1: H15-N1-C2-O3 0°; N1-C2-C4-O5 1°; C2-C4-O5-C6 -180°; C4-O5-C6-O7 1°; O5-C6-C8-C9 180°, 0.000
2: H15-N1-C2-O3 4°; N1-C2-C4-O5 -56°; C2-C4-O5-C6 87°; C4-O5-C6-O7 -5°; O5-C6-C8-C9 180°; hydrogen bond N1-H···O7 2.05 Å, 0.000
3: H15-N1-C2-O3 -177°; N1-C2-C4-O5 8°; C2-C4-O5-C6 89°; C4-O5-C6-O7 -1°; O5-C6-C8-C9 177°, 0.018
4: H15-N1-C2-O3 2°; N1-C2-C4-O5 5°; C2-C4-O5-C6 90°; C4-O5-C6-O7 -1°; O5-C6-C8-C9 -4°, 0.050
5: H15-N1-C2-O3 178°; N1-C2-C4-O5 3°; C2-C4-O5-C6 -176°; C4-O5-C6-O7 0°; O5-C6-C8-C9 -179°, 0.054

NC(=O)COC(=O)/C=C\c1cccs1

1: H15-N1-C2-O3 1°; N1-C2-C4-O5 2°; C2-C4-O5-C6 -176°; C4-O5-C6-O7 0°; O5-C6-C8-C9 -175°, 0.000
2: H15-N1-C2-O3 -177°; N1-C2-C4-O5 9°; C2-C4-O5-C6 87°; C4-O5-C6-O7 0°; O5-C6-C8-C9 175°, 0.013
3: H15-N1-C2-O3 2°; N1-C2-C4-O5 -59°; C2-C4-O5-C6 88°; C4-O5-C6-O7 -4°; O5-C6-C8-C9 179°; hydrogen bond N1-H···O7 2.07 Å, 0.015
4: H15-N1-C2-O3 177°; N1-C2-C4-O5 -9°; C2-C4-O5-C6 167°; C4-O5-C6-O7 3°; O5-C6-C8-C9 39°, 0.057
5: H15-N1-C2-O3 176°; N1-C2-C4-O5 -8°; C2-C4-O5-C6 166°; C4-O5-C6-O7 5°; O5-C6-C8-C9 41°, 0.058

N/C=C/C(=O)OCF

1: H9-N1-C2-C3 166°; C2-C3-C4-O5 0°; C3-C4-O6-C7 -177°; C4-O6-C7-F8 86°, 0.000
2: H9-N1-C2-C3 14°; C2-C3-C4-O5 177°; C3-C4-O6-C7 174°; C4-O6-C7-F8 -87°, 0.027
3: H9-N1-C2-C3 13°; C2-C3-C4-O5 0°; C3-C4-O6-C7 -179°; C4-O6-C7-F8 -180°, 0.072
4: H9-N1-C2-C3 -14°; C2-C3-C4-O5 -179°; C3-C4-O6-C7 -179°; C4-O6-C7-F8 179°, 0.095

N/C=C\C(=O)OCF

1: H9-N1-C2-C3 2°; C2-C3-C4-O5 1°; C3-C4-O6-C7 177°; C4-O6-C7-F8 -85°; hydrogen bond N1-H···O5 1.99 Å, 0.000
2: H9-N1-C2-C3 179°; C2-C3-C4-O5 0°; C3-C4-O6-C7 180°; C4-O6-C7-F8 -179°; hydrogen bond N1-H···O5 2.00 Å, 0.076
3: H9-N1-C2-C3 -176°; C2-C3-C4-O5 179°; C3-C4-O6-C7 179°; C4-O6-C7-F8 -177°, 0.199
4: H9-N1-C2-C3 -179°; C2-C3-C4-O5 4°; C3-C4-O6-C7 13°; C4-O6-C7-F8 -79°; hydrogen bond N1-H···O5 1.95 Å, 0.224